Geometry, calculated (isolated molecules, Å, at the energy minimum)

33
C10H18BrNOS2
C -0.570 -1.220 0.815
H -0.153 -4.229 -2.688
C 1.448 -0.174 -0.351
H 1.070 1.579 -1.540
C -0.905 1.183 1.311
H -0.322 0.536 -1.371
H 2.172 -0.415 -1.131
C -1.633 4.059 0.820
C 0.046 1.851 0.309
H -1.624 5.126 0.619
H 0.333 -0.120 2.307
C 0.718 -3.632 -2.950
H 2.034 0.167 0.506
H 1.613 -3.734 -0.988
H 0.915 2.248 0.842
C 0.710 -1.458 0.014
Br -3.574 3.622 0.857
C -1.109 2.031 2.576
C 1.295 -2.980 -1.717
N -0.533 -0.140 1.786
S -0.776 3.245 -0.530
H 1.390 -2.099 0.592
H 1.459 -4.280 -3.417
O 0.290 -2.167 -1.142
H -0.370 1.740 3.324
H -1.368 -1.006 0.103
H 2.174 -2.381 -1.978
C 0.530 0.950 -0.829
H -2.097 1.836 2.988
S -0.869 3.814 2.406
H 0.414 -2.875 -3.670
H -0.840 -2.150 1.316
H -1.870 1.071 0.809
SMILES: CCO[C@H]1CC[C@H]2S[C@@H](Br)SC[C@@H]2NC1

24
C8H14OS
H -1.344 1.678 -1.641
H 1.486 1.347 -1.941
O 1.273 -0.299 0.607
H 1.520 -1.098 3.821
H 0.871 0.780 2.315
S -3.102 0.075 -1.463
C -1.349 0.588 -1.738
H -0.137 0.732 -3.573
H 1.786 -2.139 2.416
C -2.342 0.212 0.228
H -0.892 -1.115 -0.585
H -0.165 -0.628 2.049
C -0.972 -0.036 -0.418
H -0.307 -0.896 -2.900
C 1.807 -1.110 2.771
C 0.863 -0.258 1.960
C 0.443 0.484 -0.219
H 2.825 -0.736 2.683
H 1.718 -0.383 -1.737
C 0.983 0.418 -1.685
C -0.223 0.161 -2.652
H -2.702 -0.520 0.945
H 0.433 1.518 0.149
H -2.470 1.225 0.608
SMILES: CCO[C@H]1CC[C@H]2SC[C@@H]21

24
C8H14OS
H 1.806 3.853 0.139
H 0.325 -0.086 -1.687
H 1.343 1.963 -1.422
C -1.210 -0.222 -0.132
H -0.051 2.295 -0.388
H 2.872 2.484 0.485
S -2.544 -2.251 0.107
H -3.107 -0.305 -1.291
C 0.986 1.942 -0.385
H 0.260 -2.409 -0.948
C 1.838 2.824 0.494
H 1.476 2.798 1.520
H -1.696 -0.891 1.971
C 0.688 -1.697 -0.241
C -1.302 -1.256 1.027
H 1.771 -1.790 -0.261
H -1.788 -1.249 -2.016
C 0.073 -1.905 1.144
H 0.660 -1.368 1.891
C 0.242 -0.289 -0.613
O 1.059 0.619 0.108
H 0.014 -2.952 1.436
C -2.220 -0.896 -1.080
H -1.495 0.791 0.142
SMILES: CCO[C@H]1CC[C@@H]2SC[C@H]12

24
C8H14OS
H 1.460 3.056 0.327
C 1.260 -0.264 -0.029
H 0.830 1.880 -2.146
H 1.914 -2.248 0.826
H 2.603 2.030 -0.554
C 1.439 0.925 0.881
H 2.159 -0.315 -0.651
C 0.122 0.184 -0.938
H -3.679 -0.439 0.048
H -3.459 -2.163 0.375
H -2.766 -0.957 1.468
H 0.526 1.073 1.462
S 2.560 -0.088 1.944
C 0.500 1.687 -1.127
C 1.446 -1.303 1.085
O -1.148 0.120 -0.317
H -1.918 -1.427 -1.436
H -0.401 2.272 -0.951
H 0.553 -1.458 1.687
C -2.983 -1.185 0.426
C -1.713 -1.177 -0.388
H -1.005 -1.921 -0.007
C 1.617 2.065 -0.091
H 0.085 -0.346 -1.895
SMILES: CCO[C@H]1CC[C@@H]2SC[C@@H]12

48
C18H24N4O2
H 0.531 0.979 5.617
C 2.785 -0.427 -3.928
N -4.020 -0.156 -0.513
H -0.646 -1.634 2.875
C 1.520 -2.207 -4.200
H -0.576 2.149 0.038
H -1.421 2.078 -2.882
H 2.804 -1.525 -5.740
C -1.507 -0.398 -0.217
H 0.997 -1.354 -0.502
C 1.048 -0.659 2.030
H -1.253 0.669 1.662
C -1.639 2.236 -1.822
N 1.252 -1.795 -2.989
H 1.779 -1.474 2.120
H 2.272 1.102 5.352
C -4.229 1.639 -1.606
H 2.531 0.406 0.920
H 1.015 1.233 1.070
C 1.350 -0.578 4.388
H -0.270 -2.178 1.263
O 1.130 0.150 3.198
C 2.040 -0.676 -2.803
C 1.453 0.254 0.882
C 1.453 0.408 5.527
C -0.445 1.781 -0.982
C -1.412 -0.356 1.317
H 1.631 -0.116 6.465
N 2.443 -1.410 -4.810
H 3.501 0.343 -4.148
H 0.478 2.223 -1.361
H -1.537 -1.455 -0.509
C -2.750 0.274 -0.703
C 1.045 -0.261 -0.496
C -0.340 -1.284 1.888
H -1.809 3.305 -1.690
N -4.943 0.662 -1.056
H -0.442 -0.081 -2.017
C -2.843 1.449 -1.416
H 2.273 -1.163 4.295
C 2.062 0.113 -1.555
H -2.385 -0.654 1.713
H -4.327 -0.983 -0.037
H -4.737 2.442 -2.113
H 0.532 -1.283 4.571
O 2.853 1.029 -1.429
H 1.087 -3.064 -4.687
C -0.333 0.250 -0.979
SMILES: CCO[C@H]1CC[C@H]2c3[nH]ncc3CC[C@H]2[C@@H](C(=O)c2c[nH]cn2)C1

48
C18H24N4O2
C 0.638 1.799 -0.228
H 1.169 -4.458 2.455
H 0.980 4.591 -0.888
H 1.723 0.803 -3.389
C 1.184 4.542 2.161
H 1.936 0.511 0.885
H 0.224 1.686 -3.173
H 1.838 1.659 3.199
H -1.796 -1.806 -1.479
C 1.545 1.723 -1.467
H -0.406 1.796 -0.559
C 0.359 -0.733 0.158
H 0.271 2.243 3.730
N -0.794 -5.000 1.760
N -1.267 -3.166 0.620
C 0.884 3.044 0.568
O -1.179 0.069 -2.121
H 1.834 2.726 -1.786
C 0.295 -4.188 1.893
H -3.743 0.232 -2.660
H -0.907 -5.912 2.164
C 0.172 -0.274 -2.390
C -1.705 -4.342 0.987
H 1.313 5.061 3.096
H 0.218 -0.062 2.676
O 1.952 -1.855 1.567
H 2.478 1.233 -1.178
N 1.201 5.231 1.025
H -2.659 -4.770 0.732
N 1.017 4.298 0.070
H -0.732 -0.742 0.182
C 0.189 0.850 2.077
H -4.176 -1.350 -1.993
H -0.864 1.093 1.906
C -3.461 -0.530 -1.935
C -2.065 -1.035 -2.206
C 0.858 -1.871 1.033
H 0.509 -2.164 -1.425
C -0.010 -3.054 1.182
C 0.857 1.988 2.846
H 0.187 -0.879 -3.307
C 0.986 3.163 1.935
C 0.858 0.600 0.717
C 0.928 1.019 -2.673
C 0.791 -1.120 -1.270
H -1.996 -1.473 -3.210
H 1.881 -1.080 -1.350
H -3.516 -0.096 -0.938
SMILES: CCO[C@H]1CC[C@@H]2c3[nH]ncc3CC[C@H]2[C@H](C(=O)c2c[nH]cn2)C1